Computed electron affinities of radicals (gas phase, 298.15 K, ±2 kJ/mol)

radical: anion, electron affinity (kJ/mol)
C=CCN(C)C(=O)[CH]Cl: C=CCN(C)C(=O)[CH-]Cl, 180
[C]#CC=CO[Si](C)(C)C: [C-]#CC=CO[Si](C)(C)C, 262
[O]CCC=CC(=O)OCC(F)F: O=C(C=CCC[O-])OCC(F)F, 230
C=CC(CC)OC(=O)[CH]CC#N: C=CC(CC)OC(=O)[CH-]CC#N, 221
C=CC(CC)OC(=O)C[CH]C#N: C=CC(CC)OC(=O)C[CH-]C#N, 161